Reaction thermochemistry (calculated, gas phase, 298.15 K, from a machine-learned potential, ±3 kJ/mol):

reaction,type,reaction enthalpy (kJ/mol),ΔG (kJ/mol)
C=CC(OCC=CC#CC)S(C)(=O)=O + water (O) = CC#CC=CCOC(CCO)S(C)(=O)=O,addition of water to the C=C bond,-38,10
C=CC(OCC=CC#CC)S(C)(=O)=O + methane (C) = propyne (C#CC) + C=CC(OCC=CC)S(C)(=O)=O,exchange of groups with methane,31,26
CC(C)(C)C1CCN(C(C)(C)C)C1 + chlorine (ClCl) = CC(C)(C)N1CCC(Cl)(C(C)(C)C)C1 + hydrogen chloride (Cl),chlorination of a saturated carbon,-132,-128
CC(C)(C)C1CCN(C(C)(C)C)C1 + methane (C) = ethane (CC) + CC(C)N1CCC(C(C)(C)C)C1,exchange of groups with methane,14,8
CC(C)(C)c1cccc(S(=O)(=O)NCN)c1 + methane (C) = isobutane (CC(C)C) + Cc1cccc(S(=O)(=O)NCN)c1,exchange of groups with methane,8,-3
CC(C)(C)c1cccc(S(=O)(=O)NCN)c1 + chlorine (ClCl) = CC(C)(C)c1cccc(S(=O)(=O)NC(N)Cl)c1 + hydrogen chloride (Cl),chlorination of a saturated carbon,-139,-133
O=C(O)Cc1nnno1 + methylamine (CN) = CNC(=O)Cc1nnno1 + water (O),condensation of the acid with methylamine,-40,-36
O=C(O)Cc1nnno1 + chlorine (ClCl) = O=C(O)C(Cl)c1nnno1 + hydrogen chloride (Cl),chlorination of a saturated carbon,-82,-79